**Geometry (computed, gas phase, Å, at the energy minimum)**

28
C14H14
C 0.362 1.630 -0.557
H -4.002 -1.635 -1.056
H 1.294 -1.464 1.454
C -3.101 -1.484 -0.478
C 0.486 -0.821 1.807
H 0.125 1.290 2.055
C -0.764 -1.096 1.020
C -3.178 -1.001 0.824
H -4.140 -0.777 1.264
C -0.701 -1.581 -0.286
H 2.198 1.854 -3.398
C 0.932 0.649 1.696
H -0.053 2.391 -2.517
H 0.265 -1.797 -0.725
C 1.296 1.031 0.288
C 1.947 1.624 -2.372
C -2.017 -0.809 1.564
C 2.561 0.734 -0.219
H 3.297 0.271 0.426
H 1.790 0.806 2.353
H 3.874 0.794 -1.914
H -0.627 1.855 -0.178
C 2.887 1.027 -1.539
C -1.859 -1.776 -1.031
H -2.081 -0.435 2.578
H 0.317 -1.056 2.859
C 0.683 1.926 -1.877
H -1.792 -2.152 -2.042
SMILES: c1ccc(CCc2ccccc2)cc1